Acidities, computed (isolated molecules, 298.15 K, machine-learned potential, ±0.6 kcal/mol)

NC(C(=O)NCc1ccccc1)C1CC1

ion formed	atom	deprotonation enthalpy (kcal/mol)
NC(C(=O)[N-]Cc1ccccc1)C1CC1	N	350.6
N[C-](C(=O)NCc1ccccc1)C1CC1	C	370.5
[NH-]C(C(=O)NCc1ccccc1)C1CC1	N	374.6

NC(C(=O)NCc1ccccc1)[N+](=O)[O-]

ion formed	atom	deprotonation enthalpy (kcal/mol)
N[C-](C(=O)NCc1ccccc1)[N+](=O)[O-]	C	331.6
NC(C(=O)[N-]Cc1ccccc1)[N+](=O)[O-]	N	340.7

NC(C(=O)NCc1ccccc1)c1ccccc1

ion formed	atom	deprotonation enthalpy (kcal/mol)
NC(C(=O)[N-]Cc1ccccc1)c1ccccc1	N	349.6
N[C-](C(=O)NCc1ccccc1)c1ccccc1	C	358.0
[NH-]C(C(=O)NCc1ccccc1)c1ccccc1	N	372.0

NC(C(=O)NCc1ccco1)c1ccncc1

ion formed	atom	deprotonation enthalpy (kcal/mol)
NC(C(=O)[N-]Cc1ccco1)c1ccncc1	N	345.1
N[C-](C(=O)NCc1ccco1)c1ccncc1	C	350.1
[NH-]C(C(=O)NCc1ccco1)c1ccncc1	N	365.2